Conformers (calculated, isolated molecules, atoms numbered as in the SMILES, hydrogens last, ±0.1 kcal/mol)

**CO[C@H](CNO)c1nnsn1**

conformer: shape | ΔE (kcal/mol)
1: C1-O2-C3-C4 -167°; O2-C3-C4-N5 61°; C3-C4-N5-O6 57°; C4-N5-O6-H19 126°; O2-C3-C7-N8 63° | 0.00
2: C1-O2-C3-C4 -165°; O2-C3-C4-N5 -58°; C3-C4-N5-O6 -69°; C4-N5-O6-H19 -121°; O2-C3-C7-N8 -173° | 1.02
3: C1-O2-C3-C4 -166°; O2-C3-C4-N5 -64°; C3-C4-N5-O6 171°; C4-N5-O6-H19 124°; O2-C3-C7-N8 -171° | 1.52
4: C1-O2-C3-C4 -166°; O2-C3-C4-N5 -65°; C3-C4-N5-O6 85°; C4-N5-O6-H19 -86°; O2-C3-C7-N8 -173° | 2.24
5: C1-O2-C3-C4 -174°; O2-C3-C4-N5 169°; C3-C4-N5-O6 61°; C4-N5-O6-H19 123°; O2-C3-C7-N8 -123° | 2.65

19
CO[C@H](CNO)c1nnsn1 conformer 1, 0.00 kcal/mol
C 0.481 1.854 -1.228
O 0.611 0.458 -1.034
C 0.016 0.012 0.166
C 0.509 -1.413 0.386
N 1.950 -1.506 0.522
O 2.330 -0.655 1.623
C -1.483 0.050 0.076
N -2.143 -0.736 -0.834
N -3.423 -0.573 -0.767
S -3.761 0.539 0.416
N -2.228 0.819 0.848
H 1.003 2.092 -2.149
H 0.930 2.405 -0.399
H -0.567 2.149 -1.324
H 0.321 0.646 1.001
H 0.228 -2.017 -0.477
H 0.043 -1.835 1.275
H 2.353 -1.035 -0.282
H 2.828 -1.254 2.181

19
CO[C@H](CNO)c1nnsn1 conformer 2, 1.02 kcal/mol
C -2.150 -0.916 -1.014
O -0.791 -1.123 -0.675
C -0.013 0.042 -0.737
C 1.449 -0.406 -0.731
N 1.852 -1.194 0.421
O 1.850 -0.328 1.575
C -0.303 0.992 0.395
N 0.274 2.234 0.375
N -0.008 2.905 1.443
S -0.979 1.978 2.411
N -1.047 0.690 1.436
H -2.637 -0.240 -0.310
H -2.634 -1.886 -0.970
H -2.235 -0.513 -2.027
H -0.196 0.582 -1.675
H 2.104 0.459 -0.805
H 1.595 -1.038 -1.608
H 1.108 -1.854 0.624
H 2.761 -0.383 1.871

19
CO[C@H](CNO)c1nnsn1 conformer 3, 1.52 kcal/mol
C -0.759 -2.362 -0.633
O -0.105 -1.143 -0.936
C -0.629 -0.042 -0.245
C -0.091 1.215 -0.910
N 1.355 1.243 -0.756
O 1.837 2.316 -1.579
C -0.269 -0.050 1.220
N -0.866 0.866 2.047
N -0.427 0.769 3.260
S 0.689 -0.450 3.326
N 0.612 -0.863 1.763
H -1.831 -2.282 -0.831
H -0.329 -3.117 -1.283
H -0.600 -2.650 0.407
H -1.723 -0.023 -0.315
H -0.512 2.090 -0.419
H -0.396 1.211 -1.960
H 1.726 0.411 -1.203
H 2.319 2.860 -0.953

19
CO[C@H](CNO)c1nnsn1 conformer 4, 2.24 kcal/mol
C 1.678 -1.533 -0.812
O 1.030 -0.273 -0.838
C -0.324 -0.338 -0.478
C -0.997 0.972 -0.871
N -0.449 2.074 -0.096
O 0.736 2.557 -0.749
C -0.511 -0.571 1.001
N -1.775 -0.804 1.474
N -1.783 -0.935 2.762
S -0.237 -0.772 3.323
N 0.463 -0.528 1.885
H 1.760 -1.918 0.205
H 2.673 -1.381 -1.220
H 1.140 -2.253 -1.434
H -0.821 -1.159 -1.010
H -2.057 0.890 -0.629
H -0.873 1.126 -1.946
H -1.069 2.869 -0.174
H 1.417 1.979 -0.394

**CO[C@H](CO)[C@@H](N/C=N/O)n1ncnn1**

1: C1-O2-C3-C4 -174°; O2-C3-C4-O5 -55°; C3-C4-O5-H22 56°; O2-C3-C6-N7 61°; C3-C6-N7-C8 -172°; hydrogen bond N7-H···O5 2.07 Å | 0.00
2: C1-O2-C3-C4 -93°; O2-C3-C4-O5 -57°; C3-C4-O5-H22 53°; O2-C3-C6-N7 -175°; C3-C6-N7-C8 -165° | 1.54
3: C1-O2-C3-C4 -67°; O2-C3-C4-O5 -58°; C3-C4-O5-H22 -82°; O2-C3-C6-N7 -176°; C3-C6-N7-C8 -100°; hydrogen bond O5-H···N9 1.98 Å | 1.64
4: C1-O2-C3-C4 -94°; O2-C3-C4-O5 -55°; C3-C4-O5-H22 51°; O2-C3-C6-N7 -172°; C3-C6-N7-C8 -166° | 2.05
5: C1-O2-C3-C4 -97°; O2-C3-C4-O5 -56°; C3-C4-O5-H22 53°; O2-C3-C6-N7 166°; C3-C6-N7-C8 63° | 2.74

**CO[C@H](CO)[C@@H](N/C=N\O)n1ncnn1**

1: C1-O2-C3-C4 -94°; O2-C3-C4-O5 164°; C3-C4-O5-H22 68°; O2-C3-C6-N7 177°; C3-C6-N7-C8 -164° | 0.00
2: C1-O2-C3-C4 -174°; O2-C3-C4-O5 -78°; C3-C4-O5-H22 -88°; O2-C3-C6-N7 48°; C3-C6-N7-C8 -165°; hydrogen bond O5-H···N12 2.13 Å; hydrogen bond N7-H···O5 2.18 Å | 0.22
3: C1-O2-C3-C4 -85°; O2-C3-C4-O5 -67°; C3-C4-O5-H22 -179°; O2-C3-C6-N7 -178°; C3-C6-N7-C8 -155° | 0.80
4: C1-O2-C3-C4 59°; O2-C3-C4-O5 -82°; C3-C4-O5-H22 -170°; O2-C3-C6-N7 -168°; C3-C6-N7-C8 -153° | 1.59
5: C1-O2-C3-C4 -78°; O2-C3-C4-O5 -44°; C3-C4-O5-H22 32°; O2-C3-C6-N7 -47°; C3-C6-N7-C8 -180°; hydrogen bond O5-H···O2 2.17 Å | 3.22

**CO[C@H](CO)[C@H]1Cc2cccc(C(N)=O)c2N1**

1: C1-O2-C3-C4 -88°; O2-C3-C4-O5 -58°; C3-C4-O5-H24 47°; O2-C3-C6-C7 -180°; C11-C12-C13-N14 14°; hydrogen bond N17-H···O15 2.10 Å | 0.00
2: C1-O2-C3-C4 -136°; O2-C3-C4-O5 57°; C3-C4-O5-H24 -52°; O2-C3-C6-C7 -176°; C11-C12-C13-N14 14°; hydrogen bond N17-H···O15 2.08 Å | 0.13
3: C1-O2-C3-C4 -126°; O2-C3-C4-O5 -56°; C3-C4-O5-H24 52°; O2-C3-C6-C7 -176°; C11-C12-C13-N14 14°; hydrogen bond N17-H···O15 2.09 Å | 0.46
4: C1-O2-C3-C4 -86°; O2-C3-C4-O5 -55°; C3-C4-O5-H24 46°; O2-C3-C6-C7 -165°; C11-C12-C13-N14 -161°; hydrogen bond O5-H···O2 2.28 Å | 1.21
5: C1-O2-C3-C4 -82°; O2-C3-C4-O5 -54°; C3-C4-O5-H24 45°; O2-C3-C6-C7 -164°; C11-C12-C13-N14 -161°; hydrogen bond O5-H···O2 2.27 Å | 1.22